**Geometry and vibrations (computed, isolated molecules, Å, at the energy minimum)**

**OB(O)[C@]12CCCCC[C@@H]1OCN2, C8H16BNO3**

Vibrational wavenumbers, cm⁻¹: 67, 89, 125, 139, 156, 160, 251, 256, 313, 326, 359, 386, 428, 488, 504, 511, 573, 607, 662, 707, 729, 771, 782, 806, 874, 881, 920, 925, 949, 990, 1016, 1034, 1042, 1054, 1071, 1091, 1096, 1116, 1127, 1143, 1175, 1211, 1231, 1237, 1260, 1272, 1300, 1309, 1338, 1371, 1379, 1385, 1387, 1394, 1400, 1415, 1422, 1443, 1478, 1489, 1494, 1498, 1502, 1516, 1546, 2949, 2985, 3021, 3032, 3040, 3044, 3054, 3056, 3070, 3079, 3090, 3092, 3109, 3491, 3708, 3844
Zero-point energy: 159.6 kcal/mol
Entropy at 298.15 K (vibrations below 60 cm^-1 counted as 60): 446.9 J/(mol K)
Rotational constants (GHz): 1.077, 0.761, 0.655

29
OB(O)[C@]12CCCCC[C@@H]1OCN2 C8H16BNO3
O 0.561 0.191 -3.021
B 0.012 -0.213 -1.846
O -0.913 -1.211 -1.848
C 0.538 0.462 -0.494
C 1.565 -0.432 0.201
C 1.020 -1.729 0.791
C -0.083 -1.570 1.842
C -1.469 -1.269 1.264
C -1.738 0.173 0.799
C -0.504 0.995 0.496
O -0.913 2.244 -0.063
C 0.117 2.692 -0.945
N 1.203 1.729 -0.905
H 1.186 0.902 -2.822
H -1.079 -1.524 -2.741
H 2.016 0.157 1.010
H 2.370 -0.663 -0.502
H 0.646 -2.370 -0.009
H 1.863 -2.256 1.244
H 0.208 -0.818 2.582
H -0.154 -2.514 2.386
H -2.219 -1.527 2.013
H -1.625 -1.944 0.424
H -2.291 0.716 1.567
H -2.366 0.162 -0.091
H 0.033 1.196 1.436
H -0.307 2.744 -1.949
H 0.470 3.680 -0.649
H 1.852 1.997 -0.172

**O=C(Nc1ccnnc1)[C@H]1NCC[C@@H]2CCCO[C@@]21OC(F)(F)F, C14H17F3N4O3**

Vibrational wavenumbers, cm⁻¹: 18, 32, 47, 56, 71, 86, 98, 117, 154, 170, 179, 195, 227, 243, 252, 305, 330, 341, 342, 374, 387, 408, 437, 449, 463, 502, 513, 521, 539, 549, 574, 610, 625, 631, 667, 680, 698, 725, 760, 763, 805, 851, 876, 878, 888, 899, 903, 921, 926, 940, 949, 991, 999, 1004, 1011, 1028, 1053, 1065, 1067, 1086, 1102, 1113, 1129, 1153, 1170, 1179, 1195, 1197, 1222, 1230, 1243, 1247, 1256, 1263, 1283, 1289, 1300, 1312, 1329, 1331, 1340, 1358, 1379, 1382, 1384, 1390, 1395, 1403, 1412, 1483, 1486, 1487, 1501, 1505, 1510, 1528, 1557, 1617, 1629, 1764, 3032, 3036, 3037, 3045, 3051, 3074, 3079, 3081, 3088, 3099, 3106, 3132, 3161, 3194, 3260, 3471, 3553
Zero-point energy: 202.8 kcal/mol
Entropy at 298.15 K (vibrations below 60 cm^-1 counted as 60): 610.9 J/(mol K)
Rotational constants (GHz): 0.401, 0.148, 0.139

41
O=C(Nc1ccnnc1)[C@H]1NCC[C@@H]2CCCO[C@@]21OC(F)(F)F C14H17F3N4O3
O -1.954 0.532 0.677
C -0.963 0.948 0.115
N -0.597 2.265 0.056
C -1.281 3.343 0.605
C -2.352 3.260 1.474
C -2.881 4.473 1.912
N -2.438 5.675 1.561
N -1.398 5.747 0.725
C -0.847 4.635 0.271
C -0.026 0.017 -0.651
N 1.078 0.726 -1.292
C 1.784 -0.167 -2.217
C 2.363 -1.381 -1.499
C 1.318 -2.118 -0.657
C 0.362 -2.970 -1.498
C -0.690 -3.622 -0.610
C -1.388 -2.567 0.223
O -0.443 -1.809 0.978
C 0.508 -1.148 0.220
O 1.377 -0.469 1.147
C 1.677 -1.003 2.348
F 1.987 -2.299 2.291
F 0.707 -0.859 3.238
F 2.742 -0.351 2.802
H 0.151 2.461 -0.594
H -2.758 2.315 1.791
H -3.722 4.482 2.592
H -0.009 4.775 -0.402
H -0.640 -0.413 -1.443
H 1.735 0.986 -0.561
H 2.575 0.400 -2.705
H 1.077 -0.465 -2.992
H 2.800 -2.076 -2.219
H 3.172 -1.044 -0.847
H 1.828 -2.791 0.033
H 0.945 -3.726 -2.026
H -0.128 -2.364 -2.265
H -1.427 -4.160 -1.207
H -0.213 -4.342 0.058
H -2.049 -3.003 0.966
H -1.982 -1.891 -0.398